Relaxed molecules: calculated positions (Å); atoms in the order of the SMILES, hydrogens last

Positions:
C1 1.694 2.956 1.449
C2 0.906 2.047 0.548
O3 -0.142 2.388 0.046
C4 1.525 0.691 0.260
C5 0.555 -0.418 0.025
C6 0.652 -1.750 0.391
C7 -0.497 -2.407 -0.098
C8 -1.259 -1.454 -0.746
C9 -2.542 -1.518 -1.420
O10 -3.097 -0.571 -1.929
O11 -3.066 -2.761 -1.423
N12 -0.599 -0.257 -0.668
H13 2.728 3.017 1.108
H14 1.712 2.533 2.455
H15 1.246 3.943 1.474
H16 2.201 0.409 1.066
H17 2.153 0.845 -0.625
H18 1.464 -2.189 0.943
H19 -0.754 -3.447 0.001
H20 -3.907 -2.687 -1.890
H21 -0.971 0.631 -0.965

Bonds of each atom but hydrogen, with their lengths:
C1: C2 1.503, H13 1.090, H14 1.091, H15 1.084
C2: C1 1.503, O3 1.211, C4 1.518
O3: C2 1.211
C4: C2 1.518, C5 1.492, H16 1.089, H17 1.096
C5: C4 1.492, C6 1.385, N12 1.356
C6: C5 1.385, C7 1.411, H18 1.076
C7: C6 1.411, C8 1.382, H19 1.076
C8: C7 1.382, C9 1.451, N12 1.369
C9: C8 1.451, O10 1.210, O11 1.349
O10: C9 1.210
O11: C9 1.349, H20 0.965
N12: C5 1.356, C8 1.369, H21 1.008

Double bonds: C2=O3, C9=O10
Aromatic bonds: C5:C6, C5:N12, C6:C7, C7:C8, C8:N12

SMILES: CC(=O)Cc1ccc(C(=O)O)[nH]1

Positions:
C1 -1.412 -1.171 2.612
C2 -0.225 -1.561 1.734
C3 1.097 -1.298 2.450
C4 -0.269 -0.825 0.432
C5 -0.264 0.585 0.210
C6 -0.309 0.710 -1.138
C7 -0.292 1.872 -2.065
C8 0.902 1.840 -3.017
O9 0.795 0.830 -3.997
O10 -0.336 -0.514 -1.704
N11 -0.309 -1.487 -0.694
H12 -2.357 -1.369 2.108
H13 -1.393 -1.734 3.544
H14 -1.375 -0.110 2.861
H15 -0.293 -2.622 1.491
H16 1.143 -1.868 3.379
H17 1.943 -1.584 1.829
H18 1.199 -0.242 2.699
H19 -0.233 1.375 0.938
H20 -0.260 2.781 -1.465
H21 -1.209 1.888 -2.657
H22 1.827 1.735 -2.440
H23 0.951 2.782 -3.559
H24 0.680 -0.011 -3.549

Bonds of each atom but hydrogen, with their lengths:
C1: C2 1.527, H12 1.089, H13 1.089, H14 1.090
C2: C1 1.527, C3 1.526, C4 1.496, H15 1.091
C3: C2 1.526, H16 1.091, H17 1.088, H18 1.090
C4: C2 1.496, C5 1.427, N11 1.307
C5: C4 1.427, C6 1.355, H19 1.075
C6: C5 1.355, C7 1.487, O10 1.349
C7: C6 1.487, C8 1.527, H20 1.090, H21 1.092
C8: C7 1.527, O9 1.411, H22 1.095, H23 1.088
O9: C8 1.411, H24 0.960
O10: C6 1.349, N11 1.403
N11: C4 1.307, O10 1.403

Aromatic bonds: C4:C5, C4:N11, C5:C6, C6:O10, O10:N11

SMILES: CC(C)c1cc(CCO)on1

Positions:
C1 2.240 -1.730 0.041
C2 1.288 -0.916 0.489
C3 0.871 0.340 -0.221
C4 1.016 1.520 0.740
O5 2.032 2.006 1.161
N6 -0.266 1.920 1.096
C7 -1.270 1.259 0.421
O8 -2.453 1.377 0.642
C9 -0.616 0.379 -0.627
C10 -1.348 -0.950 -0.765
O11 -2.643 -0.762 -1.288
H12 2.770 -1.519 -0.879
H13 2.516 -2.621 0.585
H14 0.779 -1.144 1.419
H15 1.532 0.502 -1.071
H16 -0.442 2.619 1.799
H17 -0.721 0.910 -1.577
H18 -1.383 -1.461 0.201
H19 -0.811 -1.594 -1.460
H20 -3.091 -0.138 -0.706

Bonds of each atom but hydrogen, with their lengths:
C1: C2 1.330, H12 1.083, H13 1.080
C2: C1 1.330, C3 1.502, H14 1.084
C3: C2 1.502, C4 1.529, C9 1.542, H15 1.089
C4: C3 1.529, O5 1.202, N6 1.389
O5: C4 1.202
N6: C4 1.389, C7 1.379, H16 1.007
C7: N6 1.379, O8 1.209, C9 1.517
O8: C7 1.209
C9: C3 1.542, C7 1.517, C10 1.524, H17 1.093
C10: C9 1.524, O11 1.409, H18 1.093, H19 1.089
O11: C10 1.409, H20 0.964

Double bonds: C1=C2, C4=O5, C7=O8

SMILES: C=C[C@@H]1C(=O)NC(=O)[C@@H]1CO

Positions:
C1 -3.073 0.028 0.988
C2 -1.883 -0.140 1.095
C3 -0.435 -0.337 1.190
C4 0.315 0.981 0.945
C5 0.240 1.137 -0.570
C6 0.486 -0.301 -1.093
C7 1.937 -0.420 -1.487
O8 2.765 -1.095 -0.923
C9 0.089 -1.245 0.056
H10 -4.122 0.168 0.909
H11 -0.206 -0.757 2.168
H12 -0.115 1.821 1.487
H13 1.352 0.855 1.260
H14 -0.757 1.468 -0.858
H15 0.958 1.858 -0.963
H16 -0.097 -0.472 -2.000
H17 2.228 0.207 -2.349
H18 0.977 -1.777 0.397
H19 -0.653 -1.978 -0.250

Bonds of each atom but hydrogen, with their lengths:
C1: C2 1.207, H10 1.061
C2: C1 1.207, C3 1.464
C3: C2 1.464, C4 1.536, C9 1.544, H11 1.089
C4: C3 1.536, C5 1.525, H12 1.088, H13 1.091
C5: C4 1.525, C6 1.550, H14 1.089, H15 1.091
C6: C5 1.550, C7 1.508, C9 1.539, H16 1.092
C7: C6 1.508, O8 1.208, H17 1.105
O8: C7 1.208
C9: C3 1.544, C6 1.539, H18 1.090, H19 1.087

Double bond: C7=O8
Triple bond: C1#C2

SMILES: C#C[C@@H]1CC[C@@H](C=O)C1

Positions:
C1 -1.399 -1.387 0.628
N2 -1.113 -0.013 0.273
C3 0.062 0.330 -0.083
Si4 1.595 -0.784 -0.215
C5 0.245 1.788 -0.436
O6 -0.940 2.522 -0.323
H7 -2.186 -1.759 -0.027
H8 -1.782 -1.414 1.646
H9 -0.539 -2.058 0.558
H10 1.915 -1.389 1.091
H11 2.710 0.078 -0.649
H12 1.379 -1.852 -1.208
H13 0.635 1.852 -1.458
H14 1.018 2.207 0.220
H15 -1.600 1.881 -0.016

Bonds of each atom but hydrogen, with their lengths:
C1: N2 1.448, H7 1.089, H8 1.088, H9 1.093
N2: C1 1.448, C3 1.275
C3: N2 1.275, Si4 1.900, C5 1.511
Si4: C3 1.900, H10 1.474, H11 1.475, H12 1.474
C5: C3 1.511, O6 1.398, H13 1.096, H14 1.097
O6: C5 1.398, H15 0.970

Double bond: N2=C3

SMILES: C/N=C(\[SiH3])CO

Positions:
C1 -0.299 -2.378 -1.008
O2 0.486 -1.559 -0.162
N3 -0.365 -0.562 0.412
C4 0.406 0.663 0.425
N5 0.430 1.346 -0.852
C6 -0.195 1.569 1.504
O7 -0.600 1.143 2.551
O8 -0.188 2.862 1.191
H9 -0.760 -1.788 -1.801
H10 0.385 -3.108 -1.434
H11 -1.078 -2.892 -0.445
H12 -0.500 -0.841 1.382
H13 1.443 0.473 0.723
H14 1.145 0.955 -1.448
H15 -0.460 1.209 -1.317
H16 0.153 2.906 0.278

Bonds of each atom but hydrogen, with their lengths:
C1: O2 1.415, H9 1.091, H10 1.087, H11 1.090
O2: C1 1.415, N3 1.431
N3: O2 1.431, C4 1.447, H12 1.018
C4: N3 1.447, N5 1.448, C6 1.532, H13 1.096
N5: C4 1.448, H14 1.010, H15 1.013
C6: C4 1.532, O7 1.201, O8 1.330
O7: C6 1.201
O8: C6 1.330, H16 0.976

Double bond: C6=O7

SMILES: CON[C@@H](N)C(=O)O